## Conformers (computed, isolated molecules, atoms numbered as in the SMILES, hydrogens last, ±0.1 kcal/mol)

### C=C[C@H]1[C@H](O)[C@@]2(Br)CCCC[C@]12CCCc1nccnn1

conformer: shape, relative energy (kcal/mol)
1: C1-C2-C3-C4 9°; C3-C4-O5-H27 -63°; C11-C12-C13-C14 -55°; C12-C13-C14-C15 -167°; C13-C14-C15-C16 69°; C4 on C6 equatorial; Br7 on C6 axial; C13 on C12 axial; C3 on C12 equatorial, 0.00
2: C1-C2-C3-C4 130°; C3-C4-O5-H27 -64°; C11-C12-C13-C14 -56°; C12-C13-C14-C15 -164°; C13-C14-C15-C16 73°; C4 on C6 equatorial; Br7 on C6 axial; C13 on C12 axial; C3 on C12 equatorial, 0.55
3: C1-C2-C3-C4 4°; C3-C4-O5-H27 -64°; C11-C12-C13-C14 -55°; C12-C13-C14-C15 -167°; C13-C14-C15-C16 -177°; C4 on C6 equatorial; Br7 on C6 axial; C13 on C12 axial; C3 on C12 equatorial, 1.44
4: C1-C2-C3-C4 128°; C3-C4-O5-H27 -64°; C11-C12-C13-C14 -64°; C12-C13-C14-C15 107°; C13-C14-C15-C16 63°; C4 on C6 equatorial; Br7 on C6 axial; C13 on C12 axial; C3 on C12 equatorial, 3.10
5: C1-C2-C3-C4 6°; C3-C4-O5-H27 -63°; C11-C12-C13-C14 -40°; C12-C13-C14-C15 -65°; C13-C14-C15-C16 -70°; C4 on C6 equatorial; Br7 on C6 axial; C13 on C12 axial; C3 on C12 equatorial, 3.54

### C=C[C@H]1[C@H](O)[C@@]2(Br)CCCC[C@@]12CCCc1nccnn1

1: C1-C2-C3-C4 137°; C3-C4-O5-H27 -64°; C11-C12-C13-C14 -63°; C12-C13-C14-C15 -163°; C13-C14-C15-C16 70°, 0.00
2: C1-C2-C3-C4 14°; C3-C4-O5-H27 -65°; C11-C12-C13-C14 -62°; C12-C13-C14-C15 -175°; C13-C14-C15-C16 180°; C4 on C6 axial; Br7 on C6 equatorial; C13 on C12 axial; C3 on C12 axial, 0.42
3: C1-C2-C3-C4 13°; C3-C4-O5-H27 -65°; C11-C12-C13-C14 -61°; C12-C13-C14-C15 -173°; C13-C14-C15-C16 -60°; C4 on C6 axial; Br7 on C6 equatorial; C13 on C12 axial; C3 on C12 axial, 0.53
4: C1-C2-C3-C4 137°; C3-C4-O5-H27 -64°; C11-C12-C13-C14 -50°; C12-C13-C14-C15 -72°; C13-C14-C15-C16 -66°, 1.89
5: C1-C2-C3-C4 -129°; C3-C4-O5-H27 -67°; C11-C12-C13-C14 73°; C12-C13-C14-C15 174°; C13-C14-C15-C16 -63°; C4 on C6 axial; Br7 on C6 equatorial; C13 on C12 axial; C3 on C12 axial, 2.20

### C=C[C@H]1[C@@H](O)[C@]2(Br)CCCC[C@]12CCCc1nccnn1

1: C1-C2-C3-C4 131°; C3-C4-O5-H27 68°; C11-C12-C13-C14 62°; C12-C13-C14-C15 164°; C13-C14-C15-C16 -70°, 0.00
2: C1-C2-C3-C4 125°; C3-C4-O5-H27 66°; C11-C12-C13-C14 -57°; C12-C13-C14-C15 -159°; C13-C14-C15-C16 75°, 0.23
3: C1-C2-C3-C4 128°; C3-C4-O5-H27 67°; C11-C12-C13-C14 -60°; C12-C13-C14-C15 -165°; C13-C14-C15-C16 -59°, 1.06
4: C1-C2-C3-C4 133°; C3-C4-O5-H27 72°; C11-C12-C13-C14 58°; C12-C13-C14-C15 163°; C13-C14-C15-C16 -70°, 2.77

### C=C[C@H]1[C@@H](O)[C@]2(Br)CCCC[C@@]12CCCc1nccnn1

1: C1-C2-C3-C4 78°; C3-C4-O5-H27 52°; C11-C12-C13-C14 64°; C12-C13-C14-C15 161°; C13-C14-C15-C16 -62°; C4 on C6 equatorial; Br7 on C6 axial; C13 on C12 axial; C3 on C12 equatorial, 0.00
2: C1-C2-C3-C4 74°; C3-C4-O5-H27 55°; C11-C12-C13-C14 63°; C12-C13-C14-C15 170°; C13-C14-C15-C16 179°; C4 on C6 equatorial; Br7 on C6 axial; C13 on C12 axial; C3 on C12 equatorial, 0.28
3: C1-C2-C3-C4 -155°; C3-C4-O5-H27 71°; C11-C12-C13-C14 65°; C12-C13-C14-C15 172°; C13-C14-C15-C16 62°; C4 on C6 equatorial; Br7 on C6 axial; C13 on C12 axial; C3 on C12 equatorial, 0.61
4: C1-C2-C3-C4 85°; C3-C4-O5-H27 54°; C11-C12-C13-C14 58°; C12-C13-C14-C15 74°; C13-C14-C15-C16 -82°; C4 on C6 equatorial; Br7 on C6 axial; C13 on C12 axial; C3 on C12 equatorial, 1.45
5: C1-C2-C3-C4 -155°; C3-C4-O5-H27 71°; C11-C12-C13-C14 68°; C12-C13-C14-C15 -107°; C13-C14-C15-C16 -64°; C4 on C6 equatorial; Br7 on C6 axial; C13 on C12 axial; C3 on C12 equatorial, 1.67